Calculated bond dissociation enthalpies (gas phase, 298.15 K, ±0.5 kcal/mol)

**CC(=O)Oc1cc(C(C)(C)C)no1**

| bond | radicals formed | bond dissociation enthalpy (kcal/mol) |
| --- | --- | --- |
| C-H | CC(=O)Oc1[c]c(C(C)(C)C)no1 + [H] | 121.4 |
| C-C | CC(=O)Oc1c[c]no1 + C[C](C)C | 106.2 |
| C-O | CC([O])=O + CC(C)(C)c1c[c]on1 | 105.2 |
| C-H | [CH2]C(C)(C)c1cc(OC(C)=O)on1 + [H] | 103.2 |
| C-H | [CH2]C(=O)Oc1cc(C(C)(C)C)no1 + [H] | 98.2 |
| C-C | [CH3] + CC(C)(C)c1cc(O[C]=O)on1 | 96.3 |
| C-C | C[C](C)c1cc(OC(C)=O)on1 + [CH3] | 78.0 |
| C-O | C[C]=O + CC(C)(C)c1cc([O])on1 | 64.5 |

**CSC1CCN(C2CC2)CC1**

| bond | radicals formed | bond dissociation enthalpy (kcal/mol) |
| --- | --- | --- |
| C-H | CSC1CCN(C2[CH]C2)CC1 + [H] | 109.2 |
| C-H | CSC1[CH]CN(C2CC2)CC1 + [H] | 99.2 |
| C-H | CSC1CCN([C]2CC2)CC1 + [H] | 98.7 |
| C-H | [CH2]SC1CCN(C2CC2)CC1 + [H] | 92.4 |
| C-H | CSC1C[CH]N(C2CC2)CC1 + [H] | 92.4 |
| C-H | CS[C]1CCN(C2CC2)CC1 + [H] | 91.8 |
| C-N | CSC1CC[N]CC1 + [CH]1CC1 | 91.4 |
| C-S | [CH3] + [S]C1CCN(C2CC2)CC1 | 72.7 |
| C-S | C[S] + [CH]1CCN(C2CC2)CC1 | 72.0 |